## Computed bonds broken and formed (gas phase, 298.15 K, bond dissociation enthalpies in kJ/mol, from a machine-learned potential, ±2 kJ/mol)

C=Cc1cnc(CO)cn1 + hydrogen chloride, Cl -> C=Cc1cnc(CO)c(Cl)n1 + hydrogen, [H][H]: ΔH 55.1 kJ/mol
  broken: C-H in C=Cc1cnc(CO)cn1 445.6, Cl-H in hydrogen chloride, Cl 431.1
  formed: C-Cl in C=Cc1cnc(CO)c(Cl)n1 386.2, H-H in hydrogen, [H][H] 435.4